Electron affinities of radicals, calculated (gas phase, 298.15 K, ±2 kJ/mol)

radical	anion	electron affinity (kJ/mol)
CSc1nc(N=Cc2cccnc2[NH])nc(C)c1[N+](=O)[O-]	CSc1nc(N=Cc2cccnc2[NH-])nc(C)c1[N+](=O)[O-]	299.2
CSC1=N[N]C(C=O)=N1	CSc1n[n-]c(C=O)n1	353.8
CSc1nc(C)ncc1C([O])=O	CSc1nc(C)ncc1C(=O)[O-]	384.1
CSc1nc(C([O])=O)nnc1C(=O)O	CSc1nc(C(=O)[O-])nnc1C(=O)O	403.2
CSc1nc(C(=O)O)nnc1C([O])=O	CSc1nc(C(=O)O)nnc1C(=O)[O-]	434.4
CSc1nc(C#N)n(C([O])(B(O)O)n2nnc(Cl)n2)n1	CSc1nc(C#N)n(C([O-])(B(O)O)n2nnc(Cl)n2)n1	458.5
CSc1nc(C#N)n(C(O)(B([O])O)n2nnc(Cl)n2)n1	CSc1nc(C#N)n(C(O)(B([O-])O)n2nnc(Cl)n2)n1	490.6